**Bond dissociation enthalpy by substituent, calculated (gas phase, 298.15 K, machine-learned potential, ±0.5 kcal/mol)**

{"substituent": "dimethylamino", "molecule": "CC(=O)NC(Br)CN(C)C", "product": "CC(=O)N[CH]Br + [CH2]N(C)C", "bond_dissociation_enthalpy_kcal_per_mol": 79.2}
{"substituent": "trimethylsilyl", "molecule": "CC(=O)NC(Br)C[Si](C)(C)C", "product": "CC(=O)N[CH]Br + [CH2][Si](C)(C)C", "bond_dissociation_enthalpy_kcal_per_mol": 85.9}
{"substituent": "methyl", "molecule": "CCC(Br)NC(C)=O", "product": "[CH2]C + CC(=O)N[CH]Br", "bond_dissociation_enthalpy_kcal_per_mol": 87.0}
{"substituent": "H", "molecule": "CC(=O)NC(C)Br", "product": "CC(=O)N[CH]Br + [CH3]", "bond_dissociation_enthalpy_kcal_per_mol": 87.7}
{"substituent": "hydroxymethyl", "molecule": "CC(=O)NC(Br)CCO", "product": "CC(=O)N[CH]Br + [CH2]CO", "bond_dissociation_enthalpy_kcal_per_mol": 90.1}
{"substituent": "methylsulfonyl", "molecule": "CC(=O)NC(Br)CS(C)(=O)=O", "product": "CC(=O)N[CH]Br + [CH2]S(C)(=O)=O", "bond_dissociation_enthalpy_kcal_per_mol": 90.3}